Conformers, calculated (gas phase, atoms numbered as in the SMILES, hydrogens last, ±0.1 kcal/mol)

C[Si](C)(C)[C@H]1C[C@H]2CCC[C@@H]1C2:

conformer,shape,energy above the lowest (kcal/mol)
1,C1-Si2-C5-C6 -177°; C6 on C7 axial; C5 on C11 axial,0.00
2,C1-Si2-C5-C6 -43°,5.88

CS(=O)(=O)CC(=O)OC(=O)Cc1cccs1:

conformer,shape,energy above the lowest (kcal/mol)
1,C1-S2-C5-C6 -66°; S2-C5-C6-O7 -98°; C5-C6-O8-C9 -177°; C6-O8-C9-O10 -132°; O8-C9-C11-C12 48°,0.00
2,C1-S2-C5-C6 -71°; S2-C5-C6-O7 70°; C5-C6-O8-C9 -54°; C6-O8-C9-O10 -21°; O8-C9-C11-C12 -86°,1.55
3,C1-S2-C5-C6 -55°; S2-C5-C6-O7 111°; C5-C6-O8-C9 -37°; C6-O8-C9-O10 -23°; O8-C9-C11-C12 48°,1.96
4,C1-S2-C5-C6 68°; S2-C5-C6-O7 -53°; C5-C6-O8-C9 163°; C6-O8-C9-O10 136°; O8-C9-C11-C12 -35°,2.24
5,C1-S2-C5-C6 75°; S2-C5-C6-O7 -74°; C5-C6-O8-C9 -168°; C6-O8-C9-O10 -116°; O8-C9-C11-C12 -149°,2.26

OCC/N=C/Cc1ccccc1:

conformer,shape,energy above the lowest (kcal/mol)
1,H13-O1-C2-C3 -63°; O1-C2-C3-N4 65°; C2-C3-N4-C5 -108°; N4-C5-C6-C7 -103°; C5-C6-C7-C8 -105°,0.00
2,H13-O1-C2-C3 -45°; O1-C2-C3-N4 58°; C2-C3-N4-C5 129°; N4-C5-C6-C7 115°; C5-C6-C7-C8 -70°; hydrogen bond O1-H···N4 2.29 Å,0.06
3,H13-O1-C2-C3 -45°; O1-C2-C3-N4 58°; C2-C3-N4-C5 131°; N4-C5-C6-C7 -116°; C5-C6-C7-C8 -108°; hydrogen bond O1-H···N4 2.30 Å,0.14

OCC/N=C\Cc1ccccc1:

conformer,shape,energy above the lowest (kcal/mol)
1,H13-O1-C2-C3 52°; O1-C2-C3-N4 -56°; C2-C3-N4-C5 179°; N4-C5-C6-C7 -121°; C5-C6-C7-C8 -110°; hydrogen bond O1-H···N4 2.28 Å,0.00
2,H13-O1-C2-C3 50°; O1-C2-C3-N4 -56°; C2-C3-N4-C5 -169°; N4-C5-C6-C7 128°; C5-C6-C7-C8 -72°; hydrogen bond O1-H···N4 2.26 Å,0.01
3,H13-O1-C2-C3 49°; O1-C2-C3-N4 -56°; C2-C3-N4-C5 -163°; N4-C5-C6-C7 82°; C5-C6-C7-C8 -169°; hydrogen bond O1-H···N4 2.26 Å,0.47
4,H13-O1-C2-C3 -48°; O1-C2-C3-N4 56°; C2-C3-N4-C5 162°; N4-C5-C6-C7 70°; C5-C6-C7-C8 59°; hydrogen bond O1-H···N4 2.26 Å,0.55
5,H13-O1-C2-C3 45°; O1-C2-C3-N4 -58°; C2-C3-N4-C5 -122°; N4-C5-C6-C7 74°; C5-C6-C7-C8 -128°; hydrogen bond O1-H···N4 2.28 Å,0.91

COc1ccc(C[C@H]([SiH3])OC(C)=O)cc1:

conformer,shape,energy above the lowest (kcal/mol)
1,C1-O2-C3-C4 180°; C5-C6-C7-C8 -75°; C6-C7-C8-Si9 -61°; C7-C8-O10-C11 81°; C8-O10-C11-C12 -178°,0.00
2,C1-O2-C3-C4 178°; C5-C6-C7-C8 -73°; C6-C7-C8-Si9 -62°; C7-C8-O10-C11 -83°; C8-O10-C11-C12 179°,0.57
3,C1-O2-C3-C4 1°; C5-C6-C7-C8 -75°; C6-C7-C8-Si9 -62°; C7-C8-O10-C11 -84°; C8-O10-C11-C12 179°,0.62
4,C1-O2-C3-C4 0°; C5-C6-C7-C8 85°; C6-C7-C8-Si9 -178°; C7-C8-O10-C11 -141°; C8-O10-C11-C12 177°,1.06
5,C1-O2-C3-C4 0°; C5-C6-C7-C8 -99°; C6-C7-C8-Si9 51°; C7-C8-O10-C11 -82°; C8-O10-C11-C12 179°,1.14

N=C/C=C/B(O)O:

conformer,shape,energy above the lowest (kcal/mol)
1,N1-C2-C3-C4 180°; C3-C4-B5-O6 -177°; C4-B5-O6-H12 -180°; C4-B5-O7-H13 1°,0.00
2,N1-C2-C3-C4 -180°; C3-C4-B5-O6 -179°; C4-B5-O6-H12 0°; C4-B5-O7-H13 -180°,0.31
3,N1-C2-C3-C4 -180°; C3-C4-B5-O6 -179°; C4-B5-O6-H12 0°; C4-B5-O7-H13 -180°,0.73

13
N=C/C=C/B(O)O conformer 1, 0.00 kcal/mol
N -1.153 2.841 -0.549
C -0.186 2.007 -0.568
C -0.379 0.644 -0.083
C 0.594 -0.281 -0.079
B 0.418 -1.747 0.430
O 1.514 -2.551 0.431
O -0.765 -2.269 0.868
H -0.856 3.740 -0.921
H 0.813 2.251 -0.937
H -1.381 0.435 0.277
H 1.569 0.016 -0.453
H 1.310 -3.431 0.754
H -1.498 -1.655 0.829

13
N=C/C=C/B(O)O conformer 2, 0.31 kcal/mol
N 1.985 2.281 0.950
C 1.653 1.059 0.782
C 0.372 0.710 0.177
C -0.017 -0.561 -0.015
B -1.387 -0.934 -0.660
O -1.798 -2.226 -0.840
O -2.216 0.064 -1.063
H 2.904 2.343 1.382
H 2.291 0.220 1.072
H -0.264 1.538 -0.115
H 0.671 -1.343 0.302
H -1.167 -2.874 -0.529
H -3.029 -0.278 -1.441

13
N=C/C=C/B(O)O conformer 3, 0.73 kcal/mol
N -2.171 0.973 2.258
C -1.151 1.123 1.505
C -0.619 0.138 0.563
C 0.465 0.361 -0.197
B 1.021 -0.705 -1.191
O 2.136 -0.507 -1.955
O 0.369 -1.893 -1.302
H -2.579 0.048 2.112
H -0.619 2.072 1.561
H -1.143 -0.811 0.495
H 0.952 1.328 -0.091
H 2.546 0.347 -1.823
H 0.794 -2.475 -1.935